# Calculated conformers of OCC[C@H](CCCc1c[nH]nn1)c1nnc(Cl)o1 (isolated molecules, atoms numbered as in the SMILES, hydrogens last, ±0.1 kcal/mol)

conformer	shape	energy above the lowest (kcal/mol)
1	H19-O1-C2-C3 105°; O1-C2-C3-C4 -72°; C2-C3-C4-C5 -82°; C3-C4-C5-C6 175°; C4-C5-C6-C7 -87°; hydrogen bond O1-H···N11 2.13 Å	0.00
2	H19-O1-C2-C3 50°; O1-C2-C3-C4 57°; C2-C3-C4-C5 -170°; C3-C4-C5-C6 160°; C4-C5-C6-C7 -88°; hydrogen bond O1-H···N11 2.29 Å	0.53
3	H19-O1-C2-C3 -179°; O1-C2-C3-C4 180°; C2-C3-C4-C5 -175°; C3-C4-C5-C6 -178°; C4-C5-C6-C7 -56°	2.06
4	H19-O1-C2-C3 -63°; O1-C2-C3-C4 -56°; C2-C3-C4-C5 -71°; C3-C4-C5-C6 156°; C4-C5-C6-C7 68°	2.46
5	H19-O1-C2-C3 179°; O1-C2-C3-C4 180°; C2-C3-C4-C5 -175°; C3-C4-C5-C6 -173°; C4-C5-C6-C7 -58°	2.84